# Conformers (calculated, isolated molecules, atoms numbered as in the SMILES, hydrogens last, ±0.4 kJ/mol)

## CP(C)[C@@H]1NC(=O)[C@H]1c1ccccc1

| conformer | shape | ΔE (kJ/mol) |
| --- | --- | --- |
| 1 | C1-P2-C4-N5 -59°; C6-C8-C9-C10 -24° | 0.00 |
| 2 | C1-P2-C4-N5 -80°; C6-C8-C9-C10 45° | 1.67 |
| 3 | C1-P2-C4-N5 -179°; C6-C8-C9-C10 -151° | 1.78 |
| 4 | C1-P2-C4-N5 169°; C6-C8-C9-C10 -147° | 2.14 |
| 5 | C1-P2-C4-N5 -78°; C6-C8-C9-C10 -37° | 2.46 |

## CS(=O)(=O)[C@@H]1C(=O)N[C@@H]1CC(=O)O

| conformer | shape | ΔE (kJ/mol) |
| --- | --- | --- |
| 1 | C1-S2-C5-C6 -70°; N8-C9-C10-C11 66°; C9-C10-C11-O12 -10°; C10-C11-O13-H22 178° | 0.00 |
| 2 | C1-S2-C5-C6 -73°; N8-C9-C10-C11 178°; C9-C10-C11-O12 -16°; C10-C11-O13-H22 -179° | 9.68 |
| 3 | C1-S2-C5-C6 -69°; N8-C9-C10-C11 75°; C9-C10-C11-O12 143°; C10-C11-O13-H22 -179° | 10.02 |
| 4 | C1-S2-C5-C6 23°; N8-C9-C10-C11 65°; C9-C10-C11-O12 -6°; C10-C11-O13-H22 179° | 13.72 |

## CS(=O)(=O)[C@@H]1C(=O)N[C@H]1CC(=O)O

| conformer | shape | ΔE (kJ/mol) |
| --- | --- | --- |
| 1 | C1-S2-C5-C6 -65°; N8-C9-C10-C11 -65°; C9-C10-C11-O12 6°; C10-C11-O13-H22 -179° | 0.00 |
| 2 | C1-S2-C5-C6 -68°; N8-C9-C10-C11 47°; C9-C10-C11-O12 65°; C10-C11-O13-H22 179° | 6.77 |
| 3 | C1-S2-C5-C6 -66°; N8-C9-C10-C11 -72°; C9-C10-C11-O12 -163°; C10-C11-O13-H22 180° | 8.33 |
| 4 | C1-S2-C5-C6 28°; N8-C9-C10-C11 -65°; C9-C10-C11-O12 8°; C10-C11-O13-H22 -179° | 9.82 |
| 5 | C1-S2-C5-C6 -67°; N8-C9-C10-C11 173°; C9-C10-C11-O12 95°; C10-C11-O13-H22 172° | 10.55 |

## CS(=O)(=O)[C@@H]1C(=O)N[C@@H]1CCO

| conformer | shape | ΔE (kJ/mol) |
| --- | --- | --- |
| 1 | C1-S2-C5-C6 -70°; N8-C9-C10-C11 78°; C9-C10-C11-O12 -57°; C10-C11-O12-H23 -178° | 0.00 |
| 2 | C1-S2-C5-C6 -70°; N8-C9-C10-C11 72°; C9-C10-C11-O12 -61°; C10-C11-O12-H23 -73° | 1.22 |
| 3 | C1-S2-C5-C6 -66°; N8-C9-C10-C11 178°; C9-C10-C11-O12 -60°; C10-C11-O12-H23 175° | 4.74 |
| 4 | C1-S2-C5-C6 -70°; N8-C9-C10-C11 66°; C9-C10-C11-O12 56°; C10-C11-O12-H23 174° | 6.31 |
| 5 | C1-S2-C5-C6 -69°; N8-C9-C10-C11 175°; C9-C10-C11-O12 -61°; C10-C11-O12-H23 -75° | 8.59 |

## CS(=O)(=O)[C@@H]1C(=O)N[C@@H]1N

| conformer | shape | ΔE (kJ/mol) |
| --- | --- | --- |
| 1 | C1-S2-C5-C6 -68°; N8-C9-N10-H17 172°; hydrogen bond N10-H···O4 2.20 Å | 0.00 |
| 2 | C1-S2-C5-C6 -63°; N8-C9-N10-H17 -48°; hydrogen bond N10-H···O4 2.21 Å | 6.83 |
| 3 | C1-S2-C5-C6 170°; N8-C9-N10-H17 -45°; hydrogen bond N10-H···O4 2.21 Å | 12.52 |
| 4 | C1-S2-C5-C6 30°; N8-C9-N10-H17 87°; hydrogen bond N10-H···O3 2.17 Å | 15.64 |

## CS(=O)(=O)[C@@H]1C(=O)N[C@H]1N

| conformer | shape | ΔE (kJ/mol) |
| --- | --- | --- |
| 1 | C1-S2-C5-C6 -65°; N8-C9-N10-H17 -175° | 0.00 |
| 2 | C1-S2-C5-C6 -64°; N8-C9-N10-H17 40° | 1.98 |
| 3 | C1-S2-C5-C6 -66°; N8-C9-N10-H17 -77° | 9.76 |
| 4 | C1-S2-C5-C6 168°; N8-C9-N10-H17 41° | 14.34 |
| 5 | C1-S2-C5-C6 26°; N8-C9-N10-H17 42° | 15.52 |